# Enthalpies of isomers, calculated (gas phase, 298.15 K)

## C12H12O2 (±1 kJ/mol)

isomer: ΔH relative to the lowest isomer listed (kJ/mol)
CC(=O)c1cccc(/C=C/CC=O)c1: 0
CC(=O)c1cccc(/C=C\CC=O)c1: 3

## C13H23N3OS (±1.2 kJ/mol)

CS[C@]1(CCO)C[C@@H](CCn2cccn2)CCN1: 0
CS[C@]1(CCO)C[C@H](CCn2cccn2)CCN1: 18

## C18H26S (±3 kJ/mol)

c1ccc(CS[C@]23CCCCC[C@@H]2CCCC3)cc1: 0
c1ccc(CCC[C@H]2CCS[C@@H]3CCC[C@@H]3C2)cc1: 8
C=C[C@H]1[C@H](CCc2cccc(C)c2)CS[C@@H]1C(C)C: 33

## C14H24O2S (±3 kJ/mol)

C1CC[C@]2(O[C@H]3CCSC3)CCCOC[C@@H]2C1: 0
CO[C@]12CCCC[C@H]1OCC[C@@H]1SCCC[C@@H]12: 7

## C5H6FNO2 (±1.7 kJ/mol)

OCCc1cc(F)no1: 0
OCc1cc(CF)no1: 5
OCc1cc(CF)on1: 6

## C6H12N2 (±0.8 kJ/mol)

C1C[C@H]2CNC[C@H]2N1: 0
C1C[C@H]2CNC[C@@H]2N1: 52